Calculated positions (nm), relaxed molecules. Atoms in the order of the SMILES, hydrogens last

18
C3H12N2Si
N 0.1331 0.0702 -0.1250
C -0.0027 0.1212 -0.1055
C -0.0948 0.0031 -0.0816
C -0.0698 -0.0658 0.0523
N -0.1193 0.0213 0.1603
Si 0.1095 -0.1123 0.0926
H 0.2019 0.1437 -0.1159
H 0.1434 0.0310 -0.2177
H -0.0388 0.1814 -0.1895
H -0.0028 0.1844 -0.0167
H -0.1991 0.0361 -0.0854
H -0.0818 -0.0693 -0.1626
H -0.1231 -0.1620 0.0499
H -0.0965 -0.0169 0.2513
H -0.2204 0.0275 0.1565
H 0.0946 -0.1980 0.2137
H 0.1944 0.0005 0.1344
H 0.1718 -0.1963 -0.0111

SMILES: NCC[C@H](N)[SiH3]


15
C3H6BFO3S
O -0.2751 -0.0732 -0.1281
B -0.1413 -0.0892 -0.1117
O -0.0639 -0.1236 -0.2172
C -0.0853 -0.0706 0.0364
C 0.0519 -0.0134 0.0447
S 0.1864 -0.0814 -0.0210
O 0.0524 0.1015 0.1113
C 0.1761 0.1698 0.1236
F 0.1475 0.2809 0.1948
H -0.3021 -0.0908 -0.2186
H 0.0289 -0.1332 -0.1921
H -0.1541 -0.0112 0.0961
H -0.0817 -0.1713 0.0787
H 0.2474 0.1081 0.1779
H 0.2130 0.1972 0.0251

SMILES: OB(O)CC(=S)OCF


22
C8H12SSi
C -0.2767 -0.0847 0.0109
S -0.1667 -0.1205 0.1489
C -0.0090 -0.1274 0.0606
Si 0.1263 -0.1734 0.1841
C 0.0265 0.0002 -0.0116
C 0.0621 -0.0034 -0.1464
C 0.0985 0.1129 -0.2136
C 0.0998 0.2345 -0.1465
C 0.0641 0.2391 -0.0120
C 0.0276 0.1231 0.0549
H -0.2727 -0.1648 -0.0627
H -0.2500 0.0100 -0.0356
H -0.3774 -0.0780 0.0513
H -0.0146 -0.2089 -0.0121
H 0.2540 -0.1824 0.1108
H 0.1356 -0.0687 0.2876
H 0.0956 -0.3032 0.2472
H 0.0610 -0.0979 -0.1992
H 0.1255 0.1082 -0.3181
H 0.1278 0.3251 -0.1983
H 0.0646 0.3334 0.0408
H -0.0016 0.1271 0.1590

SMILES: CS[C@H]([SiH3])c1ccccc1